**Computed geometry (gas phase, Å, at the energy minimum)**

**CO[C@H](CNCc1nnns1)C(C)=O, C7H12N4O2S**

26
CO[C@H](CNCc1nnns1)C(C)=O C7H12N4O2S
H -0.884 0.778 -0.987
S 2.978 0.750 -1.118
N 4.408 -0.059 -1.465
N 4.878 -0.633 -0.425
C 3.086 0.250 0.502
H -3.997 -0.431 0.196
C -2.261 0.718 0.618
H 0.240 1.490 1.538
H 0.693 -0.951 0.023
H -0.040 -1.726 -1.858
H 2.446 1.528 2.048
N 0.807 0.917 0.926
H -3.731 0.883 -0.924
C 0.054 -0.290 0.612
C -1.089 -1.471 -2.022
H -4.315 1.244 0.729
H -1.146 -0.665 -2.758
N 4.147 -0.482 0.713
O -1.963 1.331 1.621
H 2.056 -0.174 2.294
H -1.608 -2.345 -2.403
C -1.177 0.046 -0.220
O -1.739 -1.097 -0.823
C 2.087 0.628 1.548
H -0.254 -0.842 1.507
C -3.674 0.607 0.129

Rotational constants (GHz): 1.258, 0.304, 0.267

**CO[C@H](CNO)c1nnsn1, C4H8N4O2S**

19
CO[C@H](CNO)c1nnsn1 C4H8N4O2S
C -0.504 1.419 -0.367
C -0.723 -1.024 -0.798
O 1.601 2.412 -0.330
H 0.413 2.254 1.199
N -0.214 -1.888 -1.656
C 0.921 -1.249 1.664
H 1.109 -0.001 -0.542
H 0.909 -1.273 2.749
H 0.514 -2.188 1.281
C 0.098 0.041 -0.128
H 1.949 -1.137 1.310
N -2.064 -1.133 -0.532
S -1.441 -2.833 -2.123
H -0.604 1.603 -1.436
O 0.130 -0.143 1.271
N 0.271 2.494 0.222
N -2.605 -2.100 -1.197
H 1.734 3.297 -0.675
H -1.494 1.451 0.088

Rotational constants (GHz): 1.875, 0.544, 0.501

**CO[C@H](CO)[C@@H](N/C=N/O)n1ncnn1, C6H12N6O3**

27
CO[C@H](CO)[C@@H](N/C=N/O)n1ncnn1 C6H12N6O3
H -3.028 -0.274 -0.764
C 0.800 -2.204 -0.419
O -2.095 0.302 1.233
H -0.762 1.836 0.869
C -1.828 1.224 -0.886
C 0.125 0.007 0.258
H 0.594 -0.169 1.225
C -1.678 0.031 2.559
H -1.002 -0.824 2.600
H -1.125 1.597 -1.628
H 2.704 1.866 -2.909
N 1.155 0.768 -0.476
O -2.444 0.074 -1.445
H -0.840 -1.193 -1.114
H -2.574 -0.200 3.126
C 2.301 1.604 -1.948
H 3.502 -2.983 0.483
N 2.788 2.060 -0.778
H -2.571 1.997 -0.682
H -1.187 0.903 2.998
N -0.174 -1.235 -0.356
O 2.676 -3.235 0.064
N 1.265 0.789 -1.794
N 2.043 1.512 0.153
H 0.565 -3.096 -0.989
C -1.116 0.900 0.418
N 1.905 -2.060 0.203

Rotational constants (GHz): 0.676, 0.510, 0.386

**CO[C@H](CO)[C@@H](N/C=N\O)n1ncnn1, C6H12N6O3**

27
CO[C@H](CO)[C@@H](N/C=N\O)n1ncnn1 C6H12N6O3
C 0.310 0.115 1.182
O 0.579 -2.214 1.920
C 0.466 -1.653 -2.087
H 1.309 -1.141 -2.526
H -1.014 3.275 -3.017
H 1.260 -0.618 2.938
H -0.740 -0.026 1.461
O -1.153 -3.129 -2.050
H 0.577 -2.541 1.017
H -1.014 2.079 2.356
N -1.596 1.340 -0.597
O 0.752 1.411 1.511
H -0.851 -1.596 -0.573
H 0.475 2.953 2.786
H 0.146 1.363 3.503
N -2.015 2.287 -1.404
N -0.076 -2.578 -2.781
C 0.044 1.974 2.602
C 1.162 -0.930 1.900
C -0.985 2.539 -2.236
N 0.087 -1.295 -0.806
N -0.359 1.068 -0.962
H 1.466 0.238 -0.619
N 0.076 1.783 -1.985
H -1.512 -3.771 -2.666
C 0.440 0.012 -0.332
H 2.165 -0.944 1.463

Rotational constants (GHz): 0.642, 0.550, 0.335

**CO[C@H](CO)[C@H]1Cc2cccc(C(N)=O)c2N1, C12H16N2O3**

33
CO[C@H](CO)[C@H]1Cc2cccc(C(N)=O)c2N1 C12H16N2O3
C -3.279 1.158 -0.595
H -0.584 2.677 -0.054
H -3.110 2.014 0.057
O 1.947 -2.516 -0.661
H -0.966 1.662 1.343
H -4.281 0.772 -0.383
H 3.979 -3.497 0.253
H -3.152 0.842 -2.483
H 4.419 -2.154 1.224
C -3.379 -1.957 -0.792
H -4.364 -1.517 -0.615
C -2.250 0.073 -0.324
C 1.281 0.066 0.291
N 0.123 -0.515 -0.170
C 3.336 1.622 1.330
C -0.408 1.705 0.402
H 0.224 -1.318 -0.771
H 4.146 2.224 1.714
H -2.356 -0.295 0.704
C 2.057 2.179 1.173
H -0.699 0.842 -1.564
C 2.545 -0.509 0.449
N 3.918 -2.511 0.433
C 2.756 -1.914 0.033
C 3.564 0.305 0.972
H -3.030 -2.428 0.130
O -3.192 1.626 -1.926
C -0.826 0.545 -0.518
C 1.047 1.404 0.653
H -3.464 -2.709 -1.570
H 4.568 -0.089 1.063
H 1.875 3.210 1.447
O -2.445 -0.996 -1.243

Rotational constants (GHz): 0.795, 0.291, 0.223

**CO[C@H](CO)[C@@H]1Cc2cccc(C(N)=O)c2N1, C12H16N2O3**

33
CO[C@H](CO)[C@@H]1Cc2cccc(C(N)=O)c2N1 C12H16N2O3
C -0.165 -3.463 -0.973
H 0.267 -4.305 -1.496
H -1.410 2.742 1.198
H 0.573 2.938 2.505
O 1.936 -0.815 -2.293
H -1.537 1.327 -0.822
H -2.835 -2.721 0.986
H 2.332 -3.865 -1.703
H -2.852 0.205 0.788
H 1.618 0.928 0.873
C 0.455 2.020 1.932
H 0.753 4.919 -0.653
H 1.460 4.175 0.796
H 0.699 0.525 -1.227
C -1.318 -3.657 -0.230
O 1.744 1.628 1.526
C 0.541 4.317 0.226
C -1.929 -2.573 0.412
H 3.277 -2.820 -2.684
C 1.638 -1.938 -1.912
C -1.786 0.008 0.872
C -1.374 -1.318 0.288
C 0.422 -2.194 -1.103
C -0.513 2.264 0.774
H -1.753 -4.643 -0.162
C -0.953 1.004 0.046
N 2.399 -3.022 -2.240
H 0.005 1.285 2.609
H -0.196 4.838 0.846
O 0.030 3.085 -0.239
H -1.519 0.051 1.931
N 0.197 0.202 -0.411
C -0.206 -1.126 -0.461

Rotational constants (GHz): 0.776, 0.317, 0.252